Relaxed molecules, calculated positions (Å). Atoms in no particular order

atom x y z
C1 -1.066 1.045 0.634
N2 1.598 0.823 -1.615
H3 -2.020 -1.466 2.647
S4 -1.620 -1.414 0.243
H5 1.808 -2.209 1.794
O6 0.969 -1.115 -2.664
C7 0.653 -0.118 -2.066
C8 -0.788 0.295 -1.815
C9 -1.144 0.120 -0.371
C10 -1.393 0.508 1.908
C11 1.938 -1.389 1.131
C12 -1.714 -0.817 1.844
H13 -0.782 2.072 0.461
H14 -0.907 1.343 -2.087
H15 2.970 1.389 -0.243
C16 2.073 -0.470 0.361
H17 -1.415 -0.317 -2.460
H18 -1.399 1.079 2.824
C19 2.237 0.641 -0.528

Bonds of each atom but hydrogen, with their lengths:
C1: C9 1.368, C10 1.421, H13 1.079
N2: C7 1.408, C19 1.274
S4: C9 1.720, C12 1.711
O6: C7 1.205
C7: N2 1.408, O6 1.205, C8 1.520
C8: C7 1.520, C9 1.497, H14 1.089, H17 1.088
C9: C1 1.368, S4 1.720, C8 1.497
C10: C1 1.421, C12 1.365, H18 1.079
C11: H5 1.062, C16 1.207
C12: H3 1.077, S4 1.711, C10 1.365
C16: C11 1.207, C19 1.432
C19: N2 1.274, H15 1.085, C16 1.432

Double bonds: N2=C19, O6=C7
Triple bond: C11#C16
Aromatic bonds: C1:C9, C1:C10, S4:C9, S4:C12, C10:C12

C19=N2 Z: C16 and C7 on the same side

SMILES: C#C/C=N\C(=O)Cc1cccs1

Atoms in the order of the SMILES: C11, C16, C19, N2, C7, O6, C8, C9, C1, C10, C12, S4


atom x y z
H1 0.580 -2.719 0.845
H2 -0.353 -1.227 -0.870
C3 -1.075 0.321 0.430
C4 -0.099 -0.805 0.110
H5 0.342 2.542 -1.854
C6 0.246 1.681 -1.205
H7 -0.755 0.817 1.349
H8 -1.149 -2.408 1.100
C9 -1.126 1.334 -0.708
C10 1.298 -0.232 -0.016
C11 -0.158 -1.963 1.089
F12 2.136 -1.207 -0.570
H13 -1.716 0.939 -1.541
H14 -1.638 2.241 -0.380
H15 -2.066 -0.092 0.623
H16 1.709 -0.015 0.973
Cl17 0.179 -1.454 2.774
C18 1.335 0.979 -0.890
H19 2.311 1.268 -1.260

Bonds of each atom but hydrogen, with their lengths:
C3: C4 1.524, H7 1.092, C9 1.524, H15 1.091
C4: H2 1.097, C3 1.524, C10 1.515, C11 1.518
C6: H5 1.082, C9 1.500, C18 1.333
C9: C3 1.524, C6 1.500, H13 1.095, H14 1.092
C10: C4 1.515, F12 1.400, H16 1.093, C18 1.494
C11: H1 1.084, C4 1.518, H8 1.086, Cl17 1.792
F12: C10 1.400
Cl17: C11 1.792
C18: C6 1.333, C10 1.494, H19 1.083

Double bond: C6=C18

SMILES: F[C@H]1C=CCC[C@@H]1CCl

Atoms in the order of the SMILES: F12, C10, C18, C6, C9, C3, C4, C11, Cl17